Conformers (computed, isolated molecules, atoms numbered as in the SMILES, hydrogens last, machine-learned potential, ±0.4 kJ/mol):

**C=CO[C@@H](/C=N/C1CC1)c1snnc1N(/C=N/O)C(C)=O**

| conformer | shape | relative energy (kJ/mol) |
| --- | --- | --- |
| 1 | C1-C2-O3-C4 167°; C2-O3-C4-C5 164°; O3-C4-C5-N6 -144°; C5-N6-C7-C8 147°; O3-C4-C10-S11 -17° | 0.0 |
| 2 | C1-C2-O3-C4 2°; C2-O3-C4-C5 163°; O3-C4-C5-N6 -169°; C5-N6-C7-C8 -149°; O3-C4-C10-S11 161° | 3.0 |
| 3 | C1-C2-O3-C4 1°; C2-O3-C4-C5 71°; O3-C4-C5-N6 -144°; C5-N6-C7-C8 -147°; O3-C4-C10-S11 142° | 5.2 |
| 4 | C1-C2-O3-C4 -5°; C2-O3-C4-C5 81°; O3-C4-C5-N6 -2°; C5-N6-C7-C8 -25°; O3-C4-C10-S11 85° | 21.3 |
| 5 | C1-C2-O3-C4 165°; C2-O3-C4-C5 86°; O3-C4-C5-N6 -130°; C5-N6-C7-C8 35°; O3-C4-C10-S11 -142° | 22.9 |

**C=CO[C@@H](/C=N\C1CC1)c1snnc1N(/C=N/O)C(C)=O**

| conformer | shape | relative energy (kJ/mol) |
| --- | --- | --- |
| 1 | C1-C2-O3-C4 174°; C2-O3-C4-C5 171°; O3-C4-C5-N6 -141°; C5-N6-C7-C8 146°; O3-C4-C10-S11 -32° | 0.0 |
| 2 | C1-C2-O3-C4 2°; C2-O3-C4-C5 163°; O3-C4-C5-N6 -153°; C5-N6-C7-C8 155°; O3-C4-C10-S11 164° | 7.8 |
| 3 | C1-C2-O3-C4 -159°; C2-O3-C4-C5 64°; O3-C4-C5-N6 50°; C5-N6-C7-C8 -143°; O3-C4-C10-S11 16° | 8.6 |
| 4 | C1-C2-O3-C4 -2°; C2-O3-C4-C5 73°; O3-C4-C5-N6 -156°; C5-N6-C7-C8 -154°; O3-C4-C10-S11 80° | 13.3 |
| 5 | C1-C2-O3-C4 -1°; C2-O3-C4-C5 71°; O3-C4-C5-N6 51°; C5-N6-C7-C8 145°; O3-C4-C10-S11 -135° | 23.7 |

**C=CO[C@@H](/C=N\C1CC1)c1snnc1N(/C=N\O)C(C)=O**

| conformer | shape | relative energy (kJ/mol) |
| --- | --- | --- |
| 1 | C1-C2-O3-C4 -2°; C2-O3-C4-C5 71°; O3-C4-C5-N6 53°; C5-N6-C7-C8 -144°; O3-C4-C10-S11 12° | 0.0 |
| 2 | C1-C2-O3-C4 -1°; C2-O3-C4-C5 73°; O3-C4-C5-N6 -159°; C5-N6-C7-C8 -154°; O3-C4-C10-S11 99° | 7.5 |
| 3 | C1-C2-O3-C4 165°; C2-O3-C4-C5 156°; O3-C4-C5-N6 -108°; C5-N6-C7-C8 -150°; O3-C4-C10-S11 11° | 10.8 |
| 4 | C1-C2-O3-C4 4°; C2-O3-C4-C5 160°; O3-C4-C5-N6 -68°; C5-N6-C7-C8 -144°; O3-C4-C10-S11 -37° | 11.0 |
| 5 | C1-C2-O3-C4 5°; C2-O3-C4-C5 157°; O3-C4-C5-N6 -124°; C5-N6-C7-C8 142°; O3-C4-C10-S11 -8° | 20.9 |